# Reaction thermochemistry (computed, isolated molecules, 298.15 K, ±3 kJ/mol)

reaction: ΔH (kJ/mol)
- C=CCc1ccc(C#N)cc1 + ClCl -> C=CCc1ccc(C#N)c(Cl)c1 + Cl: -114.6
- C=CCc1ccc(C#N)cc1 + Br -> CC(Br)Cc1ccc(C#N)cc1: -81.8
- C=CCc1ccc(C#N)cc1 + C -> C=C + CCc1ccc(C#N)cc1: 20.2
- C=CCc1ccc(C#N)cc1 + C=CC=C -> N#Cc1ccc(CC2CC=CCC2)cc1: -169.3
- C=CCc1ccc(C(F)(F)F)cc1 + Cl -> FC(F)(F)c1ccc(CCCCl)cc1: -66.3
- C=CCc1ccc(C(F)(F)F)cc1 + O[N+](=O)[O-] -> C=CCc1ccc(C(F)(F)F)cc1[N+](=O)[O-] + O: -109.6
- C=CCc1ccc(C(F)(F)F)cc1 + C -> C=CCc1ccc(C)cc1 + FC(F)F: 24.3
- C=CCc1ccc(C(F)(F)F)cc1 + Cl -> CC(Cl)Cc1ccc(C(F)(F)F)cc1: -74.5
- C=CCc1ccc(N)cc1 + C=CC=C -> Nc1ccc(CC2CC=CCC2)cc1: -168.0
- C=CCc1ccc(N)cc1 + ClCl -> C=CCc1ccc(N)cc1Cl + Cl: -125.8
- C=CCc1ccc(N)cc1 + O -> CC(O)Cc1ccc(N)cc1: -59.3
- C=CCc1ccc(N)cc1 + C -> C=C + CCc1ccc(N)cc1: 21.9
- C=CCc1ccc([N+](=O)[O-])cc1 + [H][H] -> CCCc1ccc([N+](=O)[O-])cc1: -128.3
- C=CCc1ccc([N+](=O)[O-])cc1 + C -> C=CC + Cc1ccc([N+](=O)[O-])cc1: 8.8
- C=CCc1ccc([N+](=O)[O-])cc1 + 3 [H][H] -> C=CCc1ccc(N)cc1 + 2 O: -454.1
- C=CCc1ccc([N+](=O)[O-])cc1 + O -> CC(O)Cc1ccc([N+](=O)[O-])cc1: -56.5